Computed proton affinities (isolated molecules, 298.15 K, from a machine-learned potential, ±0.5 kcal/mol):

CSc1nnn[nH]1

| ion formed | atom | proton affinity (kcal/mol) |
| --- | --- | --- |
| CSc1[nH]nn[nH+]1 | N | 208.4 |
| CSc1n[nH+]n[nH]1 | N | 207.0 |
| CSc1nn[nH+][nH]1 | N | 193.6 |
| C[SH+]c1nnn[nH]1 | S | 174.2 |

O=C(NC1CNCCc2ccnnc2C1)c1ccc2n[nH]cc2c1

| ion formed | atom | proton affinity (kcal/mol) |
| --- | --- | --- |
| O=C(NC1CNCCc2ccn[nH+]c2C1)c1ccc2n[nH]cc2c1 | N | 235.3 |
| O=C(NC1C[NH2+]CCc2ccnnc2C1)c1ccc2n[nH]cc2c1 | N | 235.2 |
| [OH+]=C(NC1CNCCc2ccnnc2C1)c1ccc2n[nH]cc2c1 | O | 229.7 |
| O=C(NC1CNCCc2cc[nH+]nc2C1)c1ccc2n[nH]cc2c1 | N | 228.2 |
| O=C(NC1CNCCc2ccnnc2C1)c1ccc2[nH+][nH]cc2c1 | N | 224.3 |

O=C(O)CSCS

| ion formed | atom | proton affinity (kcal/mol) |
| --- | --- | --- |
| OC(=[OH+])CSCS | O | 196.2 |
| O=C(O)C[SH+]CS | S | 194.8 |

CCC(=O)SCc1ccc([N+](=O)[O-])cc1

| ion formed | atom | proton affinity (kcal/mol) |
| --- | --- | --- |
| CCC(=[OH+])SCc1ccc([N+](=O)[O-])cc1 | O | 196.4 |
| CCC(=O)[SH+]Cc1ccc([N+](=O)[O-])cc1 | S | 186.2 |

C#CCC1C=CC(C#N)C=C1

| ion formed | atom | proton affinity (kcal/mol) |
| --- | --- | --- |
| C#CCC1C=CC(C#[NH+])C=C1 | N | 195.7 |

CC(C)(C)CSC(=O)Cc1ccc(F)cc1

| ion formed | atom | proton affinity (kcal/mol) |
| --- | --- | --- |
| CC(C)(C)CSC(=[OH+])Cc1ccc(F)cc1 | O | 206.3 |
| CC(C)(C)C[SH+]C(=O)Cc1ccc(F)cc1 | S | 195.3 |

NCc1c[nH]c2cc(N)ccc12

| ion formed | atom | proton affinity (kcal/mol) |
| --- | --- | --- |
| Nc1ccc2c(C[NH3+])c[nH]c2c1 | N | 228.6 |
| NCc1c[nH]c2cc([NH3+])ccc12 | N | 219.2 |

C=CN1CCC(CC)CC1

| ion formed | atom | proton affinity (kcal/mol) |
| --- | --- | --- |
| C=C[NH+]1CCC(CC)CC1 | N | 230.4 |

c1ncc2c(n1)OCC2

| ion formed | atom | proton affinity (kcal/mol) |
| --- | --- | --- |
| c1nc2c(c[nH+]1)CCO2 | N | 222.4 |
| c1ncc2c([nH+]1)OCC2 | N | 217.9 |
| c1ncc2c(n1)[OH+]CC2 | O | 179.4 |

CSc1cccc(C(=O)CC#N)c1

| ion formed | atom | proton affinity (kcal/mol) |
| --- | --- | --- |
| CSc1cccc(C(=[OH+])CC#N)c1 | O | 198.2 |
| C[SH+]c1cccc(C(=O)CC#N)c1 | S | 195.3 |
| CSc1cccc(C(=O)CC#[NH+])c1 | N | 192.9 |

CS(=O)(=O)CC(O)CC#N

| ion formed | atom | proton affinity (kcal/mol) |
| --- | --- | --- |
| CS(=O)(=O)CC(O)CC#[NH+] | N | 194.4 |
| CS(=O)(=[OH+])CC(O)CC#N | O | 193.9 |